Geometry, calculated (gas phase, Å, at the energy minimum):

49
C17H29NOS
H 2.184 0.111 -0.344
H 3.139 2.239 -3.210
H -2.500 -1.688 0.743
C 0.314 1.466 -1.635
C -0.884 -0.063 3.350
H 3.130 -1.272 -3.042
H 1.245 0.942 -3.906
H -2.534 1.851 2.049
C -0.009 -0.939 -2.798
H -1.807 1.567 4.418
H -1.686 -0.147 0.628
H 2.036 -1.478 -1.119
H -0.282 1.275 1.735
H -4.099 0.218 1.038
H 1.265 -2.693 -3.142
H 2.740 -0.772 -4.677
H 1.730 -2.092 1.184
C 1.848 0.475 -3.116
H -2.686 0.052 4.507
H -0.375 -0.478 4.226
C 2.341 -0.853 -3.668
C -3.450 -0.084 1.860
S 1.666 -0.003 2.290
H -1.880 -1.926 3.077
C 1.489 -0.572 -0.838
H 1.963 2.471 -0.598
H 1.405 3.331 -2.016
H 0.215 -2.578 2.729
C 0.116 0.856 2.659
C -3.042 1.127 2.691
C -2.122 0.701 3.831
C -1.299 -1.240 2.452
H -3.922 1.629 3.096
C 2.669 1.585 -2.478
C 1.604 2.337 -1.619
H -0.200 1.470 -0.675
H 3.462 1.179 -1.848
H -0.385 1.830 -2.391
C 0.828 0.089 -2.043
C 1.054 -1.734 -3.614
H 0.686 -1.954 -4.615
C -2.221 -0.802 1.315
H -0.695 -0.421 -3.471
O 0.453 -0.925 0.067
N -0.174 -2.049 1.959
H -4.029 -0.770 2.487
H 0.385 1.686 3.313
H -0.596 -1.580 -2.144
C 0.911 -1.376 1.306

Structure: C1CC[C@H]2N[C@@H](OC[C@@]34CCC[C@H]3CCC4)SC[C@H]2C1